# Computed electron affinities of radicals (isolated molecules, 298.15 K, from a machine-learned potential, ±0.5 kcal/mol)

{"radical": "CC12CCCC1OC[N]2", "anion": "CC12CCCC1OC[N-]2", "electron_affinity_kcal_per_mol": 26.3}
{"radical": "CO[CH]C(=O)N(C)CO", "anion": "CO[CH-]C(=O)N(C)CO", "electron_affinity_kcal_per_mol": 37.6}
{"radical": "N#C[C]1CCSC1", "anion": "N#C[C-]1CCSC1", "electron_affinity_kcal_per_mol": 39.9}
{"radical": "COc1cccc(CCC[O])c1", "anion": "COc1cccc(CCC[O-])c1", "electron_affinity_kcal_per_mol": 51.6}
{"radical": "[NH]C(O)C(O)COC(F)(F)F", "anion": "[NH-]C(O)C(O)COC(F)(F)F", "electron_affinity_kcal_per_mol": 52.8}
{"radical": "C[N]c1cc(C(C)N2CCC(C(C)(C)C)CC2O)cnn1", "anion": "C[N-]c1cc(C(C)N2CCC(C(C)(C)C)CC2O)cnn1", "electron_affinity_kcal_per_mol": 54.9}
{"radical": "CNc1cc(C(C)N2CCC(C(C)(C)C)CC2[O])cnn1", "anion": "CNc1cc(C(C)N2CCC(C(C)(C)C)CC2[O-])cnn1", "electron_affinity_kcal_per_mol": 61.0}
{"radical": "COCC(=O)N(C)C[O]", "anion": "COCC(=O)N(C)C[O-]", "electron_affinity_kcal_per_mol": 61.9}
{"radical": "[CH2]C(=O)Oc1cc(C(=O)O)cc(C(N)=O)n1", "anion": "[CH2-]C(=O)Oc1cc(C(=O)O)cc(C(N)=O)n1", "electron_affinity_kcal_per_mol": 62.3}
{"radical": "NC(O)C([O])COC(F)(F)F", "anion": "NC(O)C([O-])COC(F)(F)F", "electron_affinity_kcal_per_mol": 70.7}
{"radical": "NC([O])C(O)COC(F)(F)F", "anion": "NC([O-])C(O)COC(F)(F)F", "electron_affinity_kcal_per_mol": 71.0}
{"radical": "CC(=O)Oc1cc(C(=O)O)cc(C([NH])=O)n1", "anion": "CC(=O)Oc1cc(C(=O)O)cc(C([NH-])=O)n1", "electron_affinity_kcal_per_mol": 78.6}
{"radical": "C=CC=C(CCl)C(=O)[CH]C(=O)O", "anion": "C=CC=C(CCl)C(=O)[CH-]C(=O)O", "electron_affinity_kcal_per_mol": 82.7}
{"radical": "C=CC=C(CCl)C(=O)CC([O])=O", "anion": "C=CC=C(CCl)C(=O)CC(=O)[O-]", "electron_affinity_kcal_per_mol": 92.4}
{"radical": "CC(=O)Oc1cc(C([O])=O)cc(C(N)=O)n1", "anion": "CC(=O)Oc1cc(C(=O)[O-])cc(C(N)=O)n1", "electron_affinity_kcal_per_mol": 96.4}